Electron affinities of radicals, calculated (isolated molecules, 298.15 K, ±0.5 kcal/mol)

radical,anion,electron affinity (kcal/mol)
COCCOC(=O)[CH]N(C)C,COCCOC(=O)[CH-]N(C)C,28.4
COCOC(=O)[CH]C#N,COCOC(=O)[CH-]C#N,69.1
COCOC(=O)[CH]C(=O)OC,COCOC(=O)[CH-]C(=O)OC,67.8
COCOC(=O)[CH]C(C)C,COCOC(=O)[CH-]C(C)C,43.6